Proton affinities (computed, gas phase, 298.15 K, ±0.5 kcal/mol)

**NC(=O)[SiH2]CCc1ccccc1**

ion formed	atom	proton affinity (kcal/mol)
NC(=[OH+])[SiH2]CCc1ccccc1	O	221.2

**Oc1cc2cccc(C3CC3)c2[nH]1**

ion formed	atom	proton affinity (kcal/mol)
[OH2+]c1cc2cccc(C3CC3)c2[nH]1	O	172.4

**C=NN**

ion formed	atom	proton affinity (kcal/mol)
C=[NH+]N	N	205.7
C=N[NH3+]	N	201.1

**OCCCC=S**

ion formed	atom	proton affinity (kcal/mol)
[OH2+]CCCC=S	O	204.5
OCCCC=[SH+]	S	202.6

**CS(=O)(=O)c1ncccc1Cc1ccccc1**

ion formed	atom	proton affinity (kcal/mol)
CS(=O)(=O)c1[nH+]cccc1Cc1ccccc1	N	221.8
CS(=O)(=[OH+])c1ncccc1Cc1ccccc1	O	209.0